Computed conformers (gas phase, atoms numbered as in the SMILES, hydrogens last, from a machine-learned potential, ±0.4 kJ/mol)

CS[C@@]1(/C(=N/O)C(N)=O)C[C@H]2CN[C@H]2CN1C=O:

{"conformer": "1", "shape": "C1-S2-C3-C4 -84°; S2-C3-C4-N5 -170°; C4-N5-O6-H22 -178°; C3-C4-C7-N8 -100°; C4-C7-N8-H23 15°; hydrogen bond N8-H···O18 2.05 Å", "delta_e_kj_per_mol": 0.00}
{"conformer": "2", "shape": "C1-S2-C3-C4 64°; S2-C3-C4-N5 6°; C4-N5-O6-H22 -178°; C3-C4-C7-N8 102°; C4-C7-N8-H23 -1°; hydrogen bond N8-H···O18 2.01 Å", "delta_e_kj_per_mol": 1.62}
{"conformer": "3", "shape": "C1-S2-C3-C4 -76°; S2-C3-C4-N5 18°; C4-N5-O6-H22 178°; C3-C4-C7-N8 101°; C4-C7-N8-H23 -1°; hydrogen bond N8-H···O18 2.05 Å", "delta_e_kj_per_mol": 10.69}
{"conformer": "4", "shape": "C1-S2-C3-C4 167°; S2-C3-C4-N5 45°; C4-N5-O6-H22 -178°; C3-C4-C7-N8 122°; C4-C7-N8-H23 23°", "delta_e_kj_per_mol": 11.85}
{"conformer": "5", "shape": "C1-S2-C3-C4 67°; S2-C3-C4-N5 -145°; C4-N5-O6-H22 178°; C3-C4-C7-N8 -118°; C4-C7-N8-H23 -27°", "delta_e_kj_per_mol": 12.51}

CS[C@@]1(/C(=N\O)C(N)=O)C[C@@H]2CN[C@@H]2CN1C=O:

{"conformer": "1", "shape": "C1-S2-C3-C4 -83°; S2-C3-C4-N5 -169°; C4-N5-O6-H22 -179°; C3-C4-C7-N8 -103°; C4-C7-N8-H23 172°; hydrogen bond N8-H···O18 2.06 Å", "delta_e_kj_per_mol": 0.00}
{"conformer": "2", "shape": "C1-S2-C3-C4 136°; S2-C3-C4-N5 -173°; C4-N5-O6-H22 -178°; C3-C4-C7-N8 -109°; C4-C7-N8-H23 170°; hydrogen bond N8-H···O18 2.23 Å", "delta_e_kj_per_mol": 9.75}
{"conformer": "3", "shape": "C1-S2-C3-C4 51°; S2-C3-C4-N5 -84°; C4-N5-O6-H22 -178°; C3-C4-C7-N8 105°; C4-C7-N8-H23 -177°; hydrogen bond N8-H···O18 2.22 Å", "delta_e_kj_per_mol": 12.54}
{"conformer": "4", "shape": "C1-S2-C3-C4 -60°; S2-C3-C4-N5 -14°; C4-N5-O6-H22 -23°; C3-C4-C7-N8 -156°; C4-C7-N8-H23 -15°; hydrogen bond O6-H···O18 2.02 Å", "delta_e_kj_per_mol": 13.77}

CS[C@@]1(C(=O)COc2ccnc3nnsc23)C[C@@H]1OC(F)(F)F:

{"conformer": "1", "shape": "C1-S2-C3-C4 -80°; S2-C3-C4-O5 106°; C3-C4-C6-O7 -3°; C4-C6-O7-C8 -170°; C6-O7-C8-C9 -5°", "delta_e_kj_per_mol": 0.00}
{"conformer": "2", "shape": "C1-S2-C3-C4 -74°; S2-C3-C4-O5 105°; C3-C4-C6-O7 42°; C4-C6-O7-C8 75°; C6-O7-C8-C9 1°", "delta_e_kj_per_mol": 2.10}
{"conformer": "3", "shape": "C1-S2-C3-C4 -79°; S2-C3-C4-O5 118°; C3-C4-C6-O7 -174°; C4-C6-O7-C8 -66°; C6-O7-C8-C9 157°", "delta_e_kj_per_mol": 4.66}
{"conformer": "4", "shape": "C1-S2-C3-C4 -74°; S2-C3-C4-O5 109°; C3-C4-C6-O7 38°; C4-C6-O7-C8 76°; C6-O7-C8-C9 1°", "delta_e_kj_per_mol": 5.13}
{"conformer": "5", "shape": "C1-S2-C3-C4 -74°; S2-C3-C4-O5 123°; C3-C4-C6-O7 143°; C4-C6-O7-C8 -65°; C6-O7-C8-C9 115°", "delta_e_kj_per_mol": 10.56}